# Computed reaction thermochemistry (gas phase, 298.15 K, ±0.03 eV)

{"reaction": "COc1ccc(-c2cnco2)cc1 + chlorine (ClCl) = COc1ccc(-c2cnco2)c(Cl)c1 + hydrogen chloride (Cl)", "reaction_enthalpy_ev": -1.203, "delta_g_ev": -1.165}
{"reaction": "COc1ccc(-c2cnco2)cc1 + chlorine (ClCl) = COc1ccc(-c2cnc(Cl)o2)cc1 + hydrogen chloride (Cl)", "reaction_enthalpy_ev": -1.127, "delta_g_ev": -1.101}